Bond lengths and angles (computed, gas phase, atoms numbered as in the SMILES, hydrogens last)

O=Cc1cc(CO)ccc1CCO:

bond: length (Å)
O1=C2: 1.215
C2-C3: 1.477
C3:C4: 1.396
C4:C5: 1.390
C5-C6: 1.507
C6-O7: 1.417
C5:C8: 1.391
C8:C9: 1.391
C9:C10: 1.392
C10-C11: 1.504
C11-C12: 1.529
C12-O13: 1.410
C10:C3: 1.408
C2-H14: 1.104
C4-H15: 1.083
C6-H16: 1.090
C6-H17: 1.093
O7-H18: 0.960
C8-H19: 1.083
C9-H20: 1.083
C11-H21: 1.092
C11-H22: 1.088
C12-H23: 1.091
C12-H24: 1.095
O13-H25: 0.963

angle: value (degrees)
O1-C2-C3: 127.0
C2-C3-C4: 114.9
C2-C3-C10: 124.7
C4-C3-C10: 120.4
C3-C4-C5: 121.6
C4-C5-C6: 120.7
C4-C5-C8: 118.0
C6-C5-C8: 121.3
C5-C6-O7: 113.0
C5-C8-C9: 120.8
C8-C9-C10: 121.9
C9-C10-C11: 118.7
C9-C10-C3: 117.4
C11-C10-C3: 124.0

COC(=O)[C@@H]1CCC[C@](C#N)(OC)C1:

bond: length (Å)
C1-O2: 1.432
O2-C3: 1.342
C3=O4: 1.205
C3-C5: 1.509
C5-C6: 1.533
C6-C7: 1.524
C7-C8: 1.523
C8-C9: 1.526
C9-C10: 1.488
C10#N11: 1.157
C9-O12: 1.411
O12-C13: 1.419
C9-C14: 1.531
C14-C5: 1.524
C1-H15: 1.087
C1-H16: 1.087
C1-H17: 1.084
C5-H18: 1.094
C6-H19: 1.089
C6-H20: 1.094
C7-H21: 1.090
C7-H22: 1.093
C8-H23: 1.092
C8-H24: 1.089
C13-H25: 1.090
C13-H26: 1.092
C13-H27: 1.085
C14-H28: 1.089
C14-H29: 1.091

angle: value (degrees)
C1-O2-C3: 114.6
O2-C3-O4: 123.4
O2-C3-C5: 111.1
O4-C3-C5: 125.4
C3-C5-C6: 110.4
C3-C5-C14: 110.0
C6-C5-C14: 111.2
C5-C6-C7: 110.3
C6-C7-C8: 111.2
C7-C8-C9: 112.1
C8-C9-C10: 109.2
C8-C9-O12: 105.9
C8-C9-C14: 110.5
C10-C9-O12: 109.5

Nc1ccc(CSC(=O)CCCl)cc1:

bond: length (Å)
N1-C2: 1.396
C2:C3: 1.396
C3:C4: 1.388
C4:C5: 1.395
C5-C6: 1.497
C6-S7: 1.820
S7-C8: 1.764
C8=O9: 1.209
C8-C10: 1.514
C10-C11: 1.515
C11-Cl12: 1.784
C5:C13: 1.394
C13:C14: 1.387
C14:C2: 1.396
N1-H15: 1.006
N1-H16: 1.006
C3-H17: 1.082
C4-H18: 1.081
C6-H19: 1.088
C6-H20: 1.088
C10-H21: 1.089
C10-H22: 1.092
C11-H23: 1.086
C11-H24: 1.084
C13-H25: 1.083
C14-H26: 1.082

angle: value (degrees)
N1-C2-C3: 120.7
N1-C2-C14: 120.6
C3-C2-C14: 118.7
C2-C3-C4: 120.7
C3-C4-C5: 120.9
C4-C5-C6: 121.0
C4-C5-C13: 118.3
C6-C5-C13: 120.7
C5-C6-S7: 113.5
C6-S7-C8: 100.0
S7-C8-O9: 124.1
S7-C8-C10: 113.0
O9-C8-C10: 122.9
C8-C10-C11: 110.5

C=CCC[P@@H]C(C)=O:

bond: length (Å)
C1=C2: 1.333
C2-C3: 1.496
C3-C4: 1.533
C4-P5: 1.842
P5-C6: 1.860
C6-C7: 1.506
C6=O8: 1.212
C1-H9: 1.083
C1-H10: 1.081
C2-H11: 1.085
C3-H12: 1.094
C3-H13: 1.092
C4-H14: 1.090
C4-H15: 1.093
P5-H16: 1.413
C7-H17: 1.090
C7-H18: 1.087
C7-H19: 1.091

angle: value (degrees)
C1-C2-C3: 124.2
C2-C3-C4: 113.6
C3-C4-P5: 116.1
C4-P5-C6: 99.3
P5-C6-C7: 117.0
P5-C6-O8: 120.5
C7-C6-O8: 122.4

N#C[C@@H](Cc1ccc(Cl)cc1)c1ccc(F)cc1:

bond: length (Å)
N1#C2: 1.156
C2-C3: 1.466
C3-C4: 1.553
C4-C5: 1.502
C5:C6: 1.395
C6:C7: 1.389
C7:C8: 1.388
C8-Cl9: 1.731
C8:C10: 1.388
C10:C11: 1.390
C3-C12: 1.513
C12:C13: 1.393
C13:C14: 1.389
C14:C15: 1.383
C15-F16: 1.341
C15:C17: 1.382
C17:C18: 1.390
C11:C5: 1.395
C18:C12: 1.393
C3-H19: 1.092
C4-H20: 1.090
C4-H21: 1.090
C6-H22: 1.082
C7-H23: 1.080
C10-H24: 1.080
C11-H25: 1.082
C13-H26: 1.083
C14-H27: 1.080
C17-H28: 1.079
C18-H29: 1.082

angle: value (degrees)
N1-C2-C3: 178.3
C2-C3-C4: 109.9
C2-C3-C12: 111.8
C4-C3-C12: 112.0
C3-C4-C5: 113.2
C4-C5-C6: 120.6
C4-C5-C11: 120.7
C6-C5-C11: 118.7
C5-C6-C7: 121.1
C6-C7-C8: 119.0
C7-C8-Cl9: 119.4
C7-C8-C10: 121.1
Cl9-C8-C10: 119.5
C8-C10-C11: 119.1

Nc1ccccc1Cc1cncnn1:

bond: length (Å)
N1-C2: 1.391
C2:C3: 1.399
C3:C4: 1.386
C4:C5: 1.391
C5:C6: 1.389
C6:C7: 1.393
C7-C8: 1.510
C8-C9: 1.502
C9:C10: 1.403
C10:N11: 1.318
N11:C12: 1.342
C12:N13: 1.324
N13:N14: 1.336
C7:C2: 1.405
N14:C9: 1.328
N1-H15: 1.012
N1-H16: 1.006
C3-H17: 1.083
C4-H18: 1.081
C5-H19: 1.080
C6-H20: 1.083
C8-H21: 1.090
C8-H22: 1.091
C10-H23: 1.083
C12-H24: 1.080

angle: value (degrees)
N1-C2-C3: 120.5
N1-C2-C7: 120.7
C3-C2-C7: 118.8
C2-C3-C4: 121.1
C3-C4-C5: 120.4
C4-C5-C6: 118.8
C5-C6-C7: 121.6
C6-C7-C8: 120.4
C6-C7-C2: 119.4
C8-C7-C2: 120.2
C7-C8-C9: 111.5
C8-C9-C10: 122.3
C8-C9-N14: 117.6
C10-C9-N14: 120.1